Bonds broken and formed, computed (gas phase, 298.15 K, bond dissociation enthalpies in kJ/mol, from a machine-learned potential, ±1.8 kJ/mol):

CC1CCO1 + hydrogen peroxide (OO) -> water (O) + OCC1CCO1: ΔH -263.3 kJ/mol
  broken: H-C in CC1CCO1 425.9, O-O in hydrogen peroxide (OO) 209.5
  formed: H-O in water (O) 496.4, C-O in OCC1CCO1 402.3